Geometry of CCO[C@@]1(C(F)F)CC[C@@]2(S(N)(=O)=O)CCN[C@H]21, C10H18F2N2O3S (calculated, gas phase, Å, at the energy minimum):

36
CCO[C@@]1(C(F)F)CC[C@@]2(S(N)(=O)=O)CCN[C@H]21 C10H18F2N2O3S
C -0.4346 -0.8056 -3.7338
C 0.4672 -1.0596 -2.5500
O 0.3663 0.0892 -1.7042
C 1.0413 0.0839 -0.4580
C 2.4094 -0.5719 -0.5722
F 3.1595 0.0612 -1.5085
F 3.0732 -0.4599 0.6115
C 1.1219 1.5454 -0.0307
C -0.2981 1.8451 0.4490
C -0.7492 0.5617 1.1650
S -0.6649 0.7202 2.9388
N 0.8696 1.2488 3.2197
O -1.5576 1.7628 3.3391
O -0.7715 -0.5980 3.4916
C -2.1641 0.0456 0.8312
C -1.9119 -1.1418 -0.1099
N -0.6095 -1.7034 0.2717
C 0.2104 -0.5703 0.6756
H -0.3730 -1.6369 -4.4347
H -1.4705 -0.6983 -3.4171
H -0.1354 0.1059 -4.2474
H 0.1687 -1.9553 -2.0051
H 1.4982 -1.1745 -2.8934
H 2.3655 -1.6303 -0.8245
H 1.4408 2.1710 -0.8601
H 1.8265 1.6462 0.7921
H -0.9510 2.0069 -0.4078
H -0.3631 2.7254 1.0862
H 0.8640 2.1593 3.6559
H 1.4011 0.5705 3.7459
H -2.7710 0.8299 0.3837
H -2.6719 -0.3005 1.7307
H -1.8587 -0.7986 -1.1405
H -2.6829 -1.9059 -0.0399
H -0.7418 -2.2869 1.0888
H 0.8973 -0.8812 1.4614

Rotational constants (GHz): 0.630, 0.314, 0.256